# Geometry (calculated, gas phase, Å, at the energy minimum)

22
C7H13NS
H 1.077 1.146 -1.876
H -0.831 -2.331 0.493
C 1.440 -1.326 -2.393
C -1.411 1.842 3.061
H 2.514 -1.149 -2.365
H -1.983 2.251 2.232
N 1.100 0.626 -1.016
C 0.779 -0.785 -1.134
H -1.249 -0.530 -1.954
H -2.419 -1.982 -0.383
H 1.030 -0.836 -3.278
H 1.256 -2.394 -2.488
H -1.588 2.435 3.956
C 0.449 0.863 1.316
C -1.354 -1.822 -0.308
H 1.203 -1.289 -0.262
C -0.705 -1.036 -1.163
H 0.968 2.418 0.012
S 0.359 1.922 2.708
C 0.815 1.351 0.118
H -1.716 0.816 3.250
H 0.267 -0.192 1.475
SMILES: C=C[C@@H](C)N/C=C/SC